**Isomers of C10H16BN3O5 (computed, gas phase, 298.15 K, ±0.013 eV)**

{"isomer": "C[C@H](C#N)[C@H]1COC[C@]1(/C=N\\O)NC(=O)CB(O)O", "enthalpy_above_the_lowest_of_these_ev": 0.096}
{"isomer": "C[C@H](C#N)[C@H]1COC[C@]1(/C=N/O)NC(=O)CB(O)O", "enthalpy_above_the_lowest_of_these_ev": 0.040}
{"isomer": "C[C@H](C#N)[C@H]1COC[C@@]1(/C=N\\O)NC(=O)CB(O)O", "enthalpy_above_the_lowest_of_these_ev": 0.009}
{"isomer": "C[C@H](C#N)[C@@H]1COC[C@]1(/C=N/O)NC(=O)CB(O)O", "enthalpy_above_the_lowest_of_these_ev": 0.000}